Conformers, calculated (isolated molecules, atoms numbered as in the SMILES, hydrogens last, from a machine-learned potential, ±0.4 kJ/mol)

O=C(N[C@@H]1CCC[C@H]2SCC[C@@H]12)[C@@H]1CNC[C@H]2OCC[C@H]21

| conformer | shape | ΔE (kJ/mol) |
| --- | --- | --- |
| 1 | O1-C2-N3-C4 -4°; C2-N3-C4-C5 -136°; O1-C2-C13-C14 70° | 0.0 |
| 2 | O1-C2-N3-C4 -4°; C2-N3-C4-C5 -79°; O1-C2-C13-C14 76° | 2.0 |
| 3 | O1-C2-N3-C4 1°; C2-N3-C4-C5 69°; O1-C2-C13-C14 80° | 6.4 |
| 4 | O1-C2-N3-C4 -1°; C2-N3-C4-C5 -133°; O1-C2-C13-C14 -125° | 7.6 |
| 5 | O1-C2-N3-C4 -2°; C2-N3-C4-C5 82°; O1-C2-C13-C14 -144°; N3 on C4 axial; S9 on C8 equatorial; C11 on C12 axial; C2 on C13 axial; O18 on C17 equatorial; C20 on C21 axial; hydrogen bond N3-H···N15 2.00 Å | 8.0 |

O=C(N[C@@H]1CCC[C@@H]2SCCC[C@H]2CC1)N[C@H]1NCCS1

| conformer | shape | ΔE (kJ/mol) |
| --- | --- | --- |
| 1 | O1-C2-N3-C4 7°; C2-N3-C4-C5 -159°; O1-C2-N16-C17 158°; C2-N16-C17-N18 84°; C7 on C8 equatorial; C14 on C13 equatorial; hydrogen bond N3-H···N18 2.29 Å | 0.0 |
| 2 | O1-C2-N3-C4 5°; C2-N3-C4-C5 -80°; O1-C2-N16-C17 157°; C2-N16-C17-N18 83°; C7 on C8 equatorial; C14 on C13 equatorial; hydrogen bond N3-H···N18 2.28 Å | 3.9 |
| 3 | O1-C2-N3-C4 8°; C2-N3-C4-C5 66°; O1-C2-N16-C17 158°; C2-N16-C17-N18 82°; C7 on C8 equatorial; C14 on C13 equatorial; hydrogen bond N3-H···N18 2.26 Å | 8.0 |
| 4 | O1-C2-N3-C4 12°; C2-N3-C4-C5 -163°; O1-C2-N16-C17 8°; C2-N16-C17-N18 171°; C7 on C8 equatorial; C14 on C13 equatorial | 8.0 |
| 5 | O1-C2-N3-C4 -13°; C2-N3-C4-C5 -76°; O1-C2-N16-C17 -10°; C2-N16-C17-N18 118°; C7 on C8 equatorial; C14 on C13 equatorial | 10.4 |

O=C(N[C@@H]1CCC[C@H]2SCCC[C@@H]2CC1)N[C@H]1NCCS1

| conformer | shape | ΔE (kJ/mol) |
| --- | --- | --- |
| 1 | O1-C2-N3-C4 10°; C2-N3-C4-C5 -168°; O1-C2-N16-C17 4°; C2-N16-C17-N18 61°; C7 on C8 equatorial; C14 on C13 equatorial | 0.0 |
| 2 | O1-C2-N3-C4 -10°; C2-N3-C4-C5 -160°; O1-C2-N16-C17 -14°; C2-N16-C17-N18 76°; C7 on C8 equatorial; C14 on C13 equatorial | 1.1 |
| 3 | O1-C2-N3-C4 12°; C2-N3-C4-C5 -160°; O1-C2-N16-C17 3°; C2-N16-C17-N18 60°; C7 on C8 equatorial; C14 on C13 equatorial | 5.7 |
| 4 | O1-C2-N3-C4 -12°; C2-N3-C4-C5 -72°; O1-C2-N16-C17 -10°; C2-N16-C17-N18 115°; C7 on C8 equatorial; C14 on C13 equatorial | 8.4 |
| 5 | O1-C2-N3-C4 158°; C2-N3-C4-C5 71°; O1-C2-N16-C17 5°; C2-N16-C17-N18 60°; C7 on C8 equatorial; C14 on C13 equatorial | 15.7 |

O=C(N[C@@H]1CCCC[C@@H](C(F)F)C1)c1nsc(C(F)(F)F)n1

| conformer | shape | ΔE (kJ/mol) |
| --- | --- | --- |
| 1 | O1-C2-N3-C4 1°; C2-N3-C4-C5 -76°; C8-C9-C10-F11 -170°; O1-C2-C14-N15 0°; S16-C17-C18-F19 121° | 0.0 |
| 2 | O1-C2-N3-C4 4°; C2-N3-C4-C5 74°; C8-C9-C10-F11 -57°; O1-C2-C14-N15 0°; S16-C17-C18-F19 -1° | 0.4 |
| 3 | O1-C2-N3-C4 -4°; C2-N3-C4-C5 -85°; C8-C9-C10-F11 -59°; O1-C2-C14-N15 -2°; S16-C17-C18-F19 118° | 1.8 |
| 4 | O1-C2-N3-C4 -2°; C2-N3-C4-C5 -161°; C8-C9-C10-F11 -65°; O1-C2-C14-N15 -1°; S16-C17-C18-F19 -119° | 1.9 |
| 5 | O1-C2-N3-C4 -1°; C2-N3-C4-C5 65°; C8-C9-C10-F11 -170°; O1-C2-C14-N15 -1°; S16-C17-C18-F19 1° | 4.4 |